Calculated forces (eV/Å, ±0.009) and positions (Å), distorted molecules. Atoms in the order of the SMILES, hydrogens last

## O=C(CCl)C[C@@H](O)Cc1ccccc1

Energy above the relaxed shape: 0.962 eV

{"atoms": ["O", "C", "C", "Cl", "C", "C", "O", "C", "C", "C", "C", "C", "C", "C", "H", "H", "H", "H", "H", "H", "H", "H", "H", "H", "H", "H", "H"],
 "forces": [[-0.067, 0.003, -0.005], [0.262, 0.135, -0.292], [0.012, -0.01, -0.005], [-0.005, -0.007, -0.005], [1.96, 1.437, -2.233], [0.332, 0.21, -0.298], [-0.096, -0.019, 0.008], [-0.032, 0.04, -0.013], [-0.017, -0.043, -0.009], [-0.004, 0.006, 0.012], [0.003, -0.006, -0.008], [-0.012, -0.027, -0.011], [-0.006, -0.004, 0.016], [0.007, 0.008, 0.005], [-0.008, -0.007, 0.001], [-0.025, 0.007, 0.013], [-2.581, -1.74, 2.989], [0.171, 0.067, -0.233], [0.055, -0.075, 0.02], [0.022, 0.001, 0.02], [0.01, -0.009, 0.024], [-0.005, -0.009, 0.001], [0.015, 0.002, -0.004], [-0.008, 0.007, 0.013], [0.006, 0.025, 0.005], [0.01, 0.011, -0.01], [-0.001, -0.002, -0.004]],
 "positions": [[1.741, 1.404, 2.848], [1.981, 0.668, 1.913], [3.115, -0.333, 2.023], [2.451, -1.987, 2.013], [1.22, 0.711, 0.615], [-0.058, 1.534, 0.703], [0.224, 2.887, 1.005], [-0.828, 1.533, -0.611], [-1.239, 0.155, -1.047], [-0.608, -0.479, -2.116], [-0.959, -1.773, -2.489], [-1.95, -2.453, -1.792], [-2.593, -1.829, -0.728], [-2.24, -0.536, -0.361], [3.639, -0.184, 2.96], [3.794, -0.252, 1.178], [2.085, 1.281, -0.363], [1.008, -0.31, 0.295], [-0.691, 1.099, 1.486], [0.652, 2.887, 1.867], [-0.202, 2.002, -1.373], [-1.702, 2.171, -0.474], [0.163, 0.048, -2.663], [-0.459, -2.247, -3.322], [-2.224, -3.46, -2.078], [-3.371, -2.349, -0.185], [-2.748, -0.055, 0.465]]}

## O=CC[C@@H](O)[C@H](O)c1ccncc1

Energy above the relaxed shape: 6.641 eV

{"atoms": ["O", "C", "C", "C", "O", "C", "O", "C", "C", "C", "N", "C", "C", "H", "H", "H", "H", "H", "H", "H", "H", "H", "H", "H"],
 "forces": [[-4.81, -1.807, 3.115], [7.392, 1.194, -5.257], [-4.136, 4.303, 3.286], [-3.334, -1.509, -2.392], [0.847, -0.312, -0.174], [10.123, -1.408, 0.893], [-3.922, 1.192, 6.042], [19.543, 4.941, -5.581], [-16.991, -4.214, 2.658], [-4.083, -0.752, 3.207], [7.117, -0.071, 1.428], [-2.553, 2.621, -2.862], [1.045, -0.196, 4.264], [-0.733, -2.141, 0.411], [0.04, -0.682, -0.591], [2.485, -0.411, 0.55], [0.821, 0.402, 1.088], [-0.888, 2.02, 0.901], [-6.073, 0.672, -4.767], [1.524, -1.696, -4.642], [0.215, -0.545, 0.261], [-0.086, 0.047, -1.563], [-0.203, -0.774, 0.184], [-3.341, -0.873, -0.458]],
 "positions": [[1.584, -2.773, -2.04], [0.401, -2.844, -1.386], [-0.141, -1.602, -1.09], [0.749, -0.323, -1.201], [1.046, -0.269, -2.613], [-0.108, 1.011, -0.781], [0.961, 2.015, -1.178], [-0.446, 1.014, 0.631], [-1.453, 0.69, 1.092], [-1.786, 0.716, 2.396], [-1.071, 1.037, 3.372], [0.405, 1.075, 2.949], [0.716, 1.222, 1.523], [-0.16, -3.711, -1.377], [-0.44, -1.545, 0.001], [-1.241, -1.446, -1.558], [1.65, -0.492, -0.676], [1.478, -1.168, -2.841], [-0.875, 1.081, -1.322], [1.286, 1.795, -1.972], [-2.32, 0.636, 0.411], [-2.783, 0.527, 2.844], [1.1, 1.525, 3.657], [1.883, 1.514, 1.363]]}

## CC(=O)OOC(=O)CCC(=O)O

Energy above the relaxed shape: 0.375 eV

{"atoms": ["C", "C", "O", "O", "O", "C", "O", "C", "C", "C", "O", "O", "H", "H", "H", "H", "H", "H", "H", "H"],
 "forces": [[-0.098, 2.71, 1.121], [1.604, -2.37, 2.495], [-2.469, 2.53, -1.851], [0.693, -0.656, -0.2], [0.233, 1.08, 0.156], [-0.149, -0.991, -1.978], [0.168, 0.479, 1.855], [-0.583, -0.296, -1.653], [1.118, -0.068, 1.443], [-1.174, 0.438, -0.153], [0.319, -0.284, 0.014], [1.763, -0.595, 0.291], [-0.934, -0.371, -0.512], [-0.072, -1.74, -0.192], [1.186, -0.526, -0.589], [-0.643, 0.585, 0.774], [0.806, -0.421, 0.174], [-0.153, -0.203, 0.007], [-0.22, 0.159, -0.936], [-1.396, 0.54, -0.265]],
 "positions": [[-2.025, -2.407, 2.634], [-1.859, -1.654, 1.327], [-2.596, -0.908, 0.849], [-0.647, -1.998, 0.829], [-0.443, -1.413, -0.447], [-0.044, -0.079, -0.248], [0.165, 0.423, 0.786], [0.054, 0.589, -1.582], [0.828, 1.878, -1.527], [2.302, 1.622, -1.195], [2.829, 0.548, -1.179], [2.925, 2.78, -0.918], [-1.115, -2.211, 3.262], [-2.142, -3.423, 2.442], [-2.948, -1.996, 3.143], [0.524, -0.106, -2.333], [-0.993, 0.821, -1.906], [0.471, 2.559, -0.751], [0.82, 2.455, -2.422], [3.871, 2.515, -0.723]]}

## CS[SiH2]OCCF

Energy above the relaxed shape: 1.014 eV

{"atoms": ["C", "S", "Si", "O", "C", "C", "F", "H", "H", "H", "H", "H", "H", "H", "H", "H"],
 "forces": [[-0.506, -3.785, -0.913], [0.066, -0.089, -0.158], [-0.001, 0.002, -0.018], [-0.002, -0.025, 0.009], [0.009, 0.028, -0.021], [-0.059, -0.039, 0.058], [0.027, -0.079, -0.042], [-0.074, -0.223, -0.083], [0.533, 4.441, 1.219], [0.016, -0.246, -0.05], [0.0, 0.001, 0.004], [-0.003, 0.003, -0.004], [0.001, -0.002, 0.012], [-0.005, -0.006, 0.0], [-0.008, 0.005, -0.012], [0.007, 0.014, -0.002]],
 "positions": [[1.701, 1.612, -0.634], [0.987, 1.861, 1.026], [-1.03, 1.435, 0.586], [-1.24, -0.083, 0.011], [-0.729, -1.248, 0.631], [-0.298, -2.224, -0.425], [0.832, -1.749, -1.075], [1.229, 2.275, -1.355], [1.555, 0.268, -1.039], [2.755, 1.858, -0.559], [-1.738, 1.649, 1.862], [-1.552, 2.293, -0.485], [0.125, -1.009, 1.27], [-1.506, -1.712, 1.243], [-1.079, -2.353, -1.172], [-0.045, -3.185, 0.024]]}